## Vibrations, calculated (isolated molecules, harmonic)

### NC[C@H](CO)C[SiH3], C4H13NOSi

Frequencies (harmonic, cm-1): 77, 114, 138, 176, 208, 258, 272, 287, 382, 446, 513, 595, 655, 704, 777, 797, 865, 888, 943, 951, 966, 972, 977, 1006, 1067, 1105, 1131, 1146, 1210, 1237, 1259, 1311, 1365, 1379, 1395, 1429, 1463, 1484, 1511, 1524, 1660, 2225, 2240, 2253, 2981, 2990, 3021, 3031, 3072, 3075, 3076, 3500, 3584, 3662
Zero-point energy: 451 kJ/mol
Entropy at 298.15 K (vibrations below 60 cm^-1 counted as 60): 391.6 J/(mol K)
Rotational constants (GHz): 3.085, 1.311, 1.114

### C1CC[C@H]2CC[C@@H]2NC1, C8H15N

Frequencies (harmonic, cm-1): 102, 157, 213, 289, 312, 345, 360, 459, 485, 523, 637, 725, 788, 793, 831, 847, 919, 931, 938, 952, 959, 1024, 1068, 1077, 1089, 1105, 1122, 1160, 1192, 1220, 1232, 1241, 1247, 1260, 1265, 1278, 1302, 1328, 1356, 1368, 1380, 1389, 1393, 1414, 1482, 1487, 1489, 1493, 1502, 1509, 1513, 3014, 3019, 3020, 3022, 3029, 3030, 3057, 3058, 3061, 3067, 3078, 3082, 3119, 3130, 3500
Zero-point energy: 585 kJ/mol
Entropy at 298.15 K (vibrations below 60 cm^-1 counted as 60): 365.8 J/(mol K)
Rotational constants (GHz): 2.518, 1.536, 1.048

### CC(C)COC(=O)/C=C\C(N)=O, C8H13NO3

Frequencies (harmonic, cm-1): 13, 35, 61, 68, 84, 176, 197, 221, 244, 261, 291, 320, 323, 390, 434, 444, 480, 550, 586, 630, 717, 760, 807, 837, 869, 889, 921, 936, 969, 978, 998, 1032, 1038, 1152, 1169, 1196, 1215, 1238, 1271, 1286, 1336, 1380, 1397, 1410, 1418, 1430, 1454, 1495, 1499, 1512, 1514, 1522, 1634, 1683, 1739, 1762, 3032, 3033, 3040, 3053, 3104, 3106, 3113, 3121, 3129, 3180, 3198, 3493, 3697
Zero-point energy: 548 kJ/mol
Entropy at 298.15 K (vibrations below 60 cm^-1 counted as 60): 481.8 J/(mol K)
Rotational constants (GHz): 3.146, 0.327, 0.304

### C=C[C@H](OC/C=C/C(=C)C)C1CC1, C12H18O

Frequencies (harmonic, cm-1): 37, 46, 55, 84, 86, 140, 165, 186, 213, 218, 230, 241, 331, 332, 414, 424, 458, 491, 494, 579, 666, 684, 699, 794, 807, 825, 849, 865, 907, 916, 939, 946, 949, 986, 1003, 1011, 1023, 1036, 1046, 1053, 1067, 1069, 1086, 1138, 1153, 1162, 1176, 1210, 1234, 1275, 1305, 1309, 1322, 1336, 1348, 1370, 1409, 1416, 1419, 1448, 1462, 1464, 1490, 1495, 1505, 1514, 1663, 1690, 1707, 3007, 3013, 3034, 3063, 3095, 3131, 3138, 3145, 3150, 3153, 3153, 3158, 3167, 3168, 3233, 3236, 3239, 3251
Zero-point energy: 712 kJ/mol
Entropy at 298.15 K (vibrations below 60 cm^-1 counted as 60): 503.3 J/(mol K)
Rotational constants (GHz): 1.115, 0.444, 0.368